Calculated geometry (gas phase, Å, at the energy minimum)

35
C11H15FN2O5S
C -0.3143 2.4126 -0.4652
H 1.1598 -2.5359 1.1036
H 2.3056 2.6597 0.3163
O -4.3410 -0.3104 -0.2998
C -2.4217 -1.3822 0.7302
C -1.2503 0.4438 -0.2046
N -1.5668 2.5199 0.0212
S 2.2936 1.6802 -1.8695
H 3.1799 -1.5580 1.6529
H -2.4500 -0.7191 1.5986
C -0.0671 1.0689 -0.6434
H 0.9876 -0.2656 -1.9386
C 0.6177 3.5469 -0.7099
H -3.7268 0.4298 -0.1109
F -0.7737 -2.5900 1.8788
H 2.5568 -1.6684 -1.3199
H 3.9107 -2.7006 0.5193
O 1.9486 -3.0179 0.8389
O -4.4089 -2.5062 0.0140
H 0.4130 3.9985 -1.6823
C 1.1888 0.4319 -1.1189
H 2.7555 3.7980 -0.9581
O -1.4619 -0.8808 -0.2053
C 2.0481 3.0200 -0.6795
C 3.0191 -2.1084 0.7211
O 1.7539 -0.2603 -0.0365
C -1.9439 -2.7477 1.1451
C -3.8189 -1.4640 0.1094
H -1.7236 -3.3628 0.2763
H -2.6809 -3.2385 1.7731
C 2.8205 -1.1273 -0.4055
N -2.1655 1.3130 0.1905
H 3.7290 -0.5463 -0.5854
H 0.4851 4.3162 0.0541
H -2.0581 3.3513 0.2898

Structure: O=C(O)[C@@H](CF)Oc1n[nH]c2c1[C@H](OCCO)SCC2